Calculated positions (bohr) and forces (hartree/bohr, ±0.00018), distorted molecules. Atoms in the order of the SMILES, hydrogens last

ClCC[C@@H](Cl)C1CCC1

Energy above the relaxed shape: 0.0075 hartree

{"atoms": ["Cl", "C", "C", "C", "Cl", "C", "C", "C", "C", "H", "H", "H", "H", "H", "H", "H", "H", "H", "H", "H", "H"],
 "positions": [[-5.862, 1.923, -3.244], [-4.339, 3.79, -0.923], [-2.436, 2.251, 0.609], [-0.17, 1.391, -0.962], [1.611, 4.023, -2.159], [1.594, -0.322, 0.607], [0.486, -2.914, 1.408], [3.18, -4.018, 0.956], [3.801, -1.737, -0.724], [-5.836, 4.478, 0.258], [-3.417, 5.385, -1.936], [-3.395, 0.728, 1.434], [-1.704, 3.531, 2.157], [-0.906, 0.277, -2.605], [2.215, 0.786, 2.243], [-0.825, -3.667, 0.05], [-0.29, -3.156, 3.312], [4.323, -4.041, 2.704], [3.373, -5.874, 0.029], [5.676, -0.911, -0.711], [3.265, -2.057, -2.717]],
 "forces": [[-0.0022, -0.0061, -0.0066], [0.0158, 0.0101, -0.0043], [0.023, 0.0512, -0.0081], [-0.0037, -0.0284, 0.0017], [-0.0048, -0.0035, 0.0011], [-0.0106, 0.0139, -0.0083], [0.0187, -0.0044, 0.0109], [0.0071, -0.0132, 0.0001], [-0.0135, 0.009, -0.0063], [-0.0042, 0.0053, 0.0061], [-0.0069, -0.012, 0.0093], [-0.0095, -0.0268, 0.0119], [-0.0083, -0.0137, -0.0137], [0.01, 0.0127, 0.0094], [0.0025, -0.0046, -0.0012], [-0.007, -0.0004, -0.0076], [0.0009, 0.0042, -0.0051], [-0.0064, 0.0018, -0.0079], [-0.0041, 0.0061, 0.0066], [0.0011, 0.0007, 0.0037], [0.0021, -0.0018, 0.0083]]}

O=C=C(O)CCCO

Energy above the relaxed shape: 0.0216 hartree

{"atoms": ["O", "C", "C", "O", "C", "C", "C", "O", "H", "H", "H", "H", "H", "H", "H", "H"],
 "positions": [[0.084, 3.038, -6.321], [0.151, 2.676, -4.144], [0.134, 2.28, -1.424], [2.076, 3.356, -0.258], [-1.997, 0.953, -0.405], [-1.402, -1.719, 0.537], [0.628, -1.897, 2.558], [3.107, -1.318, 1.652], [2.972, 1.942, 0.49], [-3.585, 0.838, -1.718], [-2.623, 2.117, 1.185], [-0.867, -2.912, -1.064], [-3.128, -2.531, 1.327], [0.629, -3.784, 3.388], [0.272, -0.54, 4.064], [3.547, -2.535, 0.382]],
 "forces": [[-0.0001, 0.0017, 0.0034], [-0.0019, -0.0175, 0.0796], [-0.0044, 0.0268, -0.1564], [0.0226, 0.0041, 0.0325], [-0.0173, -0.0141, 0.0312], [-0.0043, -0.0038, 0.0031], [-0.0012, -0.0005, -0.0002], [0.0007, 0.001, -0.0003], [0.0078, 0.003, 0.0045], [0.0046, 0.003, -0.0026], [-0.0066, -0.0037, 0.0047], [0.0002, 0.0007, -0.0003], [0.0, -0.0011, 0.0005], [0.0, 0.0001, 0.0001], [0.0, 0.0001, 0.0002], [-0.0001, 0.0001, -0.0001]]}

FCc1cccc(C(F)F)c1

Energy above the relaxed shape: 0.0086 hartree

{"atoms": ["F", "C", "C", "C", "C", "C", "C", "C", "F", "F", "C", "H", "H", "H", "H", "H", "H", "H"],
 "positions": [[-2.284, -1.613, -6.125], [-0.368, -2.177, -4.464], [-0.695, -0.751, -1.998], [-2.971, 0.364, -1.411], [-3.223, 1.745, 0.89], [-1.242, 1.828, 2.56], [1.076, 0.644, 1.902], [3.313, 0.762, 3.723], [4.793, -1.28, 3.43], [2.456, 0.774, 6.207], [1.313, -0.658, -0.392], [-0.457, -4.243, -4.185], [1.402, -1.727, -5.408], [-4.546, 0.355, -2.84], [-4.989, 2.629, 1.306], [-1.41, 2.695, 4.317], [4.405, 2.418, 3.373], [3.099, -1.539, -0.837]],
 "forces": [[-0.0058, 0.0036, -0.0048], [-0.0034, -0.0106, 0.0043], [-0.0113, -0.0142, -0.0324], [-0.0248, 0.0235, 0.0007], [0.0, -0.0212, -0.0281], [0.0279, -0.0211, -0.0253], [-0.0071, -0.0035, 0.009], [-0.0344, -0.0088, 0.0021], [0.0051, -0.0037, 0.0016], [0.0093, 0.0023, -0.0208], [0.0176, 0.0146, 0.0343], [0.0025, 0.0081, 0.003], [0.0022, 0.0021, 0.003], [0.0193, -0.002, 0.0202], [-0.0068, 0.0042, 0.0031], [-0.0025, 0.0154, 0.0262], [0.0117, 0.0126, 0.0057], [0.0003, -0.0015, -0.0019]]}

O=[N+]([O-])c1ccc(C/C(CCO)=N\O)cc1

Energy above the relaxed shape: 0.1573 hartree

{"atoms": ["O", "N", "O", "C", "C", "C", "C", "C", "C", "C", "C", "O", "N", "O", "C", "C", "H", "H", "H", "H", "H", "H", "H", "H", "H", "H", "H", "H"],
 "positions": [[9.876, -0.611, 0.627], [8.395, -2.54, 0.111], [8.918, -4.651, -0.805], [5.699, -2.064, 0.547], [4.996, 0.298, 1.397], [2.253, 0.555, 2.103], [0.411, -1.147, 1.763], [-2.234, -0.805, 1.871], [-3.347, 1.101, 0.123], [-4.098, 0.245, -2.306], [-4.844, 2.291, -4.026], [-6.748, 3.465, -3.633], [-3.708, 3.665, 0.936], [-2.906, 4.282, 3.247], [1.539, -3.624, 0.717], [3.957, -4.055, 0.188], [6.405, 1.92, 1.802], [1.613, 2.484, 2.706], [-3.088, -2.68, 2.044], [-2.47, -0.147, 4.124], [-2.527, -0.945, -3.039], [-5.535, -1.236, -1.979], [-3.067, 3.407, -4.329], [-5.101, 1.203, -5.865], [-6.627, 4.383, -1.959], [-3.217, 5.985, 3.07], [0.054, -4.909, 0.411], [4.661, -5.767, -0.774]],
 "forces": [[-0.0332, -0.0773, -0.0213], [0.0196, 0.0337, -0.0049], [0.012, 0.0419, 0.0188], [0.0093, 0.0174, 0.0115], [-0.0342, 0.0097, 0.0294], [0.0464, 0.0712, -0.0028], [0.1052, -0.0835, -0.0553], [-0.0404, 0.0166, 0.1054], [0.0037, 0.0981, 0.0978], [0.0008, -0.0413, 0.001], [0.1883, -0.1229, -0.1097], [-0.1916, 0.1437, 0.0908], [-0.0055, -0.1161, -0.0934], [0.0167, -0.0381, 0.0242], [-0.0666, 0.0549, 0.029], [0.0357, -0.0059, -0.0188], [-0.0294, -0.0348, -0.0108], [0.0121, -0.0171, -0.0031], [-0.0104, 0.0049, -0.0171], [-0.0042, -0.0067, -0.0571], [-0.0034, 0.0129, -0.003], [-0.0057, 0.0082, -0.0047], [-0.0066, 0.0002, 0.0004], [0.0051, 0.0155, 0.0091], [-0.0039, -0.017, -0.0341], [-0.0033, 0.0484, 0.0143], [-0.0084, -0.026, -0.0084], [-0.0082, 0.0092, 0.0129]]}

O=C(C[SiH3])O/N=C\B(O)O

Energy above the relaxed shape: 0.0138 hartree

{"atoms": ["O", "C", "C", "Si", "O", "N", "C", "B", "O", "O", "H", "H", "H", "H", "H", "H", "H", "H"],
 "positions": [[3.563, -2.092, -2.991], [2.542, -0.451, -1.819], [3.8, 1.798, -0.69], [4.662, 1.279, 2.732], [-0.023, -0.749, -1.436], [-1.201, 1.207, -0.028], [-3.554, 0.737, 0.27], [-5.18, -1.598, -0.668], [-7.651, -1.508, 0.014], [-4.275, -3.552, -2.034], [5.538, 2.092, -1.748], [2.603, 3.463, -0.799], [2.406, 0.623, 4.222], [6.519, -0.79, 2.897], [5.655, 3.354, 3.583], [-4.474, 2.222, 1.344], [-8.571, -2.952, -0.584], [-2.499, -3.367, -2.381]],
 "forces": [[0.0004, -0.0007, -0.0005], [0.0001, 0.0012, 0.0003], [-0.0012, -0.0008, -0.0008], [-0.0368, -0.078, -0.0312], [-0.0005, 0.0, 0.0], [0.0005, 0.0002, -0.0002], [-0.0001, 0.0, 0.0002], [-0.0003, -0.0004, -0.0002], [0.0003, 0.0001, 0.0], [0.0002, 0.0005, 0.0002], [0.0001, 0.0, -0.0001], [0.0002, -0.0002, 0.0001], [-0.0005, -0.0008, -0.0002], [-0.0002, -0.0009, -0.0003], [0.0383, 0.0803, 0.0328], [0.0, -0.0002, -0.0002], [-0.0001, -0.0001, -0.0001], [-0.0003, -0.0003, 0.0001]]}

O=C1[C@H](Br)CC[C@@H]1Br

Energy above the relaxed shape: 0.0204 hartree

{"atoms": ["O", "C", "C", "Br", "C", "C", "C", "Br", "H", "H", "H", "H", "H", "H"],
 "positions": [[-2.9, -2.724, 2.622], [-1.39, -1.542, 1.355], [0.496, -2.306, -0.536], [2.71, -4.839, 0.914], [1.813, 0.055, -1.333], [-0.208, 2.117, -1.013], [-1.653, 1.422, 1.211], [0.135, 2.428, 4.302], [-0.414, -3.274, -1.96], [3.434, 0.433, 0.059], [2.697, -0.053, -3.052], [-1.492, 1.894, -2.743], [0.521, 4.022, -1.076], [-3.58, 2.049, 1.478]],
 "forces": [[0.0266, -0.0047, -0.0148], [-0.0661, 0.0319, 0.0244], [0.0334, -0.008, 0.0301], [0.0034, -0.0024, -0.0005], [0.0207, 0.0216, 0.0666], [-0.0039, 0.0011, -0.0654], [0.0028, -0.0297, 0.035], [0.0013, 0.0051, 0.0021], [-0.0214, -0.0184, -0.0351], [-0.0242, -0.0049, -0.0158], [0.0137, -0.0014, -0.0466], [0.0111, 0.0064, 0.0216], [0.0025, 0.0032, 0.0021], [0.0001, 0.0002, -0.0038]]}

Fc1ccc(/C=C\C=N\C(F)(F)F)cc1

Energy above the relaxed shape: 0.0107 hartree

{"atoms": ["F", "C", "C", "C", "C", "C", "C", "C", "N", "C", "F", "F", "F", "C", "C", "H", "H", "H", "H", "H", "H", "H"],
 "positions": [[-0.945, -5.919, 6.156], [0.046, -4.203, 4.581], [2.337, -4.723, 3.43], [3.353, -2.93, 1.812], [2.084, -0.665, 1.307], [3.229, 1.148, -0.454], [2.039, 2.569, -2.197], [-0.715, 2.255, -2.747], [-1.604, 3.935, -4.381], [-4.185, 3.625, -4.997], [-4.421, 3.227, -7.469], [-5.446, 5.724, -4.419], [-5.377, 1.71, -3.827], [-0.2, -0.193, 2.549], [-1.236, -1.959, 4.189], [3.288, -6.487, 3.813], [5.145, -3.298, 0.9], [5.266, 1.328, -0.336], [3.109, 3.892, -3.328], [-1.721, 0.854, -1.972], [-1.149, 1.595, 2.284], [-2.99, -1.611, 5.171]],
 "forces": [[-0.0001, 0.0, 0.0002], [0.0, 0.0002, 0.0], [-0.0001, -0.0004, 0.0004], [0.0, 0.0004, -0.0004], [0.0004, -0.0005, -0.0002], [0.0031, 0.0018, -0.0006], [-0.0238, -0.0163, 0.0063], [0.0622, 0.1035, -0.0632], [0.007, -0.0391, 0.0336], [-0.0024, 0.0023, -0.0026], [-0.0007, 0.0, -0.0007], [-0.0009, 0.0006, -0.0001], [-0.001, -0.0007, 0.0002], [0.0002, -0.0001, -0.0001], [0.0001, -0.0008, 0.0003], [-0.0003, 0.0003, 0.0], [-0.0001, 0.0, 0.0001], [0.0005, 0.0, 0.0008], [-0.005, 0.0002, -0.0013], [-0.0391, -0.0517, 0.0275], [0.0, 0.0005, 0.0], [0.0, 0.0001, 0.0]]}

C=C[C@@H](O)C[C@H](C=C)OC(F)(F)F

Energy above the relaxed shape: 0.1926 hartree

{"atoms": ["C", "C", "C", "O", "C", "C", "C", "C", "O", "C", "F", "F", "F", "H", "H", "H", "H", "H", "H", "H", "H", "H", "H", "H"],
 "positions": [[-6.859, -0.982, 0.638], [-4.884, -1.941, 0.703], [-2.3, -0.499, 0.884], [-0.997, -1.364, 3.303], [-0.524, -0.939, -1.217], [1.937, 0.408, -0.689], [1.629, 3.415, -0.6], [2.166, 4.536, 1.171], [3.59, -0.151, -2.61], [5.688, -1.366, -2.323], [4.989, -3.521, -1.485], [7.274, -0.333, -0.909], [6.918, -2.112, -4.361], [-8.699, -2.157, 0.688], [-7.291, 1.088, 0.87], [-4.542, -4.057, 0.451], [-2.898, 1.524, 1.311], [-2.345, -1.298, 4.704], [-1.506, -0.29, -2.717], [-0.083, -3.024, -1.198], [2.874, -0.449, 1.07], [1.189, 4.026, -2.514], [2.41, 3.674, 3.301], [1.548, 6.56, 1.497]],
 "forces": [[-0.317, 0.1264, 0.011], [0.3121, -0.1476, -0.011], [-0.042, 0.001, 0.0759], [-0.05, 0.0089, 0.0069], [0.0325, -0.0362, 0.0648], [0.0078, 0.0167, 0.0449], [-0.0559, -0.2401, -0.2835], [0.0397, 0.2012, 0.3574], [-0.0038, 0.0545, -0.0936], [-0.0244, -0.0431, -0.0295], [-0.0104, -0.0865, 0.0655], [0.052, 0.0411, 0.0556], [0.0053, 0.0318, -0.046], [0.0308, 0.0201, -0.0072], [0.0111, -0.0211, -0.0052], [-0.0085, 0.0285, 0.0078], [0.0157, -0.0184, -0.016], [0.0366, -0.0013, -0.0408], [-0.0197, 0.0159, -0.0645], [-0.0085, 0.0204, -0.0109], [-0.0245, 0.0229, -0.0145], [-0.0048, 0.0092, 0.0061], [0.0039, 0.0127, -0.06], [0.0222, -0.0168, -0.0133]]}